Conformers, calculated (gas phase, atoms numbered as in the SMILES, hydrogens last, ±0.4 kJ/mol):

O=C(Nc1ccsn1)[C@H]1CCCCO[C@H]2CNCN[C@@H]21:

{"conformer": "1", "shape": "O1-C2-N3-C4 3°; C2-N3-C4-C5 -1°; O1-C2-C9-C10 -94°; O14 on C15 equatorial; C9 on C20 equatorial", "energy_above_the_lowest_kj_per_mol": 0.00}
{"conformer": "2", "shape": "O1-C2-N3-C4 -3°; C2-N3-C4-C5 3°; O1-C2-C9-C10 7°; O14 on C15 equatorial; C9 on C20 equatorial; hydrogen bond N3-H···N19 1.91 Å", "energy_above_the_lowest_kj_per_mol": 4.65}
{"conformer": "3", "shape": "O1-C2-N3-C4 -2°; C2-N3-C4-C5 1°; O1-C2-C9-C10 -63°; O14 on C15 equatorial; C9 on C20 equatorial", "energy_above_the_lowest_kj_per_mol": 4.82}
{"conformer": "4", "shape": "O1-C2-N3-C4 -2°; C2-N3-C4-C5 1°; O1-C2-C9-C10 130°; O14 on C15 equatorial; C9 on C20 equatorial", "energy_above_the_lowest_kj_per_mol": 5.17}

O=C(Nc1ccsn1)[C@H]1CCCCO[C@@H]2CNCN[C@@H]21:

{"conformer": "1", "shape": "O1-C2-N3-C4 1°; C2-N3-C4-C5 2°; O1-C2-C9-C10 12°; O14 on C15 axial; C9 on C20 equatorial; hydrogen bond N3-H···N19 1.90 Å", "energy_above_the_lowest_kj_per_mol": 0.00}
{"conformer": "2", "shape": "O1-C2-N3-C4 -2°; C2-N3-C4-C5 2°; O1-C2-C9-C10 -69°; O14 on C15 axial; C9 on C20 equatorial", "energy_above_the_lowest_kj_per_mol": 11.16}
{"conformer": "3", "shape": "O1-C2-N3-C4 -2°; C2-N3-C4-C5 1°; O1-C2-C9-C10 -66°; O14 on C15 axial; C9 on C20 equatorial", "energy_above_the_lowest_kj_per_mol": 13.34}
{"conformer": "4", "shape": "O1-C2-N3-C4 5°; C2-N3-C4-C5 -2°; O1-C2-C9-C10 106°; O14 on C15 axial; C9 on C20 equatorial", "energy_above_the_lowest_kj_per_mol": 18.35}
{"conformer": "5", "shape": "O1-C2-N3-C4 -1°; C2-N3-C4-C5 178°; O1-C2-C9-C10 10°; O14 on C15 axial; C9 on C20 equatorial; hydrogen bond N3-H···N19 1.89 Å", "energy_above_the_lowest_kj_per_mol": 26.67}

O=C(Nc1cn[nH]c1)c1cn(C(F)(F)F)nn1:

{"conformer": "1", "shape": "O1-C2-N3-C4 0°; C2-N3-C4-C5 -179°; O1-C2-C9-C10 0°; C10-N11-C12-F13 -1°", "energy_above_the_lowest_kj_per_mol": 0.00}
{"conformer": "2", "shape": "O1-C2-N3-C4 0°; C2-N3-C4-C5 0°; O1-C2-C9-C10 0°; C10-N11-C12-F13 -119°", "energy_above_the_lowest_kj_per_mol": 7.41}

O=C(Nc1cn[nH]c1)c1ncc(NO)cn1:

{"conformer": "1", "shape": "O1-C2-N3-C4 0°; C2-N3-C4-C5 180°; O1-C2-C9-N10 179°; C11-C12-N13-O14 24°; C12-N13-O14-H23 -124°", "energy_above_the_lowest_kj_per_mol": 0.00}
{"conformer": "2", "shape": "O1-C2-N3-C4 1°; C2-N3-C4-C5 179°; O1-C2-C9-N10 180°; C11-C12-N13-O14 -159°; C12-N13-O14-H23 -124°", "energy_above_the_lowest_kj_per_mol": 1.19}
{"conformer": "3", "shape": "O1-C2-N3-C4 0°; C2-N3-C4-C5 -1°; O1-C2-C9-N10 -1°; C11-C12-N13-O14 -159°; C12-N13-O14-H23 -125°", "energy_above_the_lowest_kj_per_mol": 9.02}
{"conformer": "4", "shape": "O1-C2-N3-C4 0°; C2-N3-C4-C5 -1°; O1-C2-C9-N10 180°; C11-C12-N13-O14 -157°; C12-N13-O14-H23 -123°", "energy_above_the_lowest_kj_per_mol": 10.39}